# Conformers, computed (gas phase, atoms numbered as in the SMILES, hydrogens last, machine-learned potential, ±0.1 kcal/mol)

## c1n[nH]cc1NC[C@@H]1CC[C@@H]2CCCC[C@@H]2C1

{"conformer": "1", "shape": "C4-C5-N6-C7 16°; C5-N6-C7-C8 179°; N6-C7-C8-C9 -170°", "relative_energy_kcal_per_mol": 0.00}
{"conformer": "2", "shape": "C4-C5-N6-C7 -13°; C5-N6-C7-C8 -179°; N6-C7-C8-C9 -67°", "relative_energy_kcal_per_mol": 0.13}
{"conformer": "3", "shape": "C4-C5-N6-C7 24°; C5-N6-C7-C8 64°; N6-C7-C8-C9 -180°", "relative_energy_kcal_per_mol": 0.36}
{"conformer": "4", "shape": "C4-C5-N6-C7 -13°; C5-N6-C7-C8 178°; N6-C7-C8-C9 57°", "relative_energy_kcal_per_mol": 0.69}
{"conformer": "5", "shape": "C4-C5-N6-C7 -165°; C5-N6-C7-C8 177°; N6-C7-C8-C9 -178°", "relative_energy_kcal_per_mol": 1.18}

## c1n[nH]cc1NC[C@@H]1CC[C@H]2CCCC[C@@H]2C1

{"conformer": "1", "shape": "C4-C5-N6-C7 25°; C5-N6-C7-C8 64°; N6-C7-C8-C9 -175°; C7 on C8 equatorial; C12 on C11 equatorial; C15 on C16 equatorial; C10 on C11 equatorial; C17 on C16 equatorial", "relative_energy_kcal_per_mol": 0.00}
{"conformer": "2", "shape": "C4-C5-N6-C7 154°; C5-N6-C7-C8 -62°; N6-C7-C8-C9 -61°; C7 on C8 equatorial; C12 on C11 equatorial; C15 on C16 equatorial; C10 on C11 equatorial; C17 on C16 equatorial", "relative_energy_kcal_per_mol": 0.36}
{"conformer": "3", "shape": "C4-C5-N6-C7 -166°; C5-N6-C7-C8 179°; N6-C7-C8-C9 -172°; C7 on C8 equatorial; C12 on C11 equatorial; C15 on C16 equatorial; C10 on C11 equatorial; C17 on C16 equatorial", "relative_energy_kcal_per_mol": 0.75}
{"conformer": "4", "shape": "C4-C5-N6-C7 165°; C5-N6-C7-C8 -179°; N6-C7-C8-C9 -64°; C7 on C8 equatorial; C12 on C11 equatorial; C15 on C16 equatorial; C10 on C11 equatorial; C17 on C16 equatorial", "relative_energy_kcal_per_mol": 0.75}
{"conformer": "5", "shape": "C4-C5-N6-C7 171°; C5-N6-C7-C8 179°; N6-C7-C8-C9 63°; C7 on C8 equatorial; C12 on C11 equatorial; C15 on C16 equatorial; C10 on C11 equatorial; C17 on C16 equatorial", "relative_energy_kcal_per_mol": 1.38}

## c1n[nH]cc1NC[C@@H]1CC[C@H]2CCCC[C@H]2C1

{"conformer": "1", "shape": "C4-C5-N6-C7 23°; C5-N6-C7-C8 64°; N6-C7-C8-C9 -174°; C7 on C8 equatorial; C12 on C11 equatorial; C15 on C16 axial; C10 on C11 axial; C17 on C16 equatorial", "relative_energy_kcal_per_mol": 0.00}
{"conformer": "2", "shape": "C4-C5-N6-C7 -13°; C5-N6-C7-C8 -178°; N6-C7-C8-C9 -172°; C7 on C8 equatorial; C12 on C11 equatorial; C15 on C16 axial; C10 on C11 axial; C17 on C16 equatorial", "relative_energy_kcal_per_mol": 0.09}
{"conformer": "3", "shape": "C4-C5-N6-C7 -171°; C5-N6-C7-C8 -83°; N6-C7-C8-C9 -64°; C7 on C8 equatorial; C12 on C11 equatorial; C15 on C16 axial; C10 on C11 axial; C17 on C16 equatorial", "relative_energy_kcal_per_mol": 0.76}
{"conformer": "4", "shape": "C4-C5-N6-C7 165°; C5-N6-C7-C8 -179°; N6-C7-C8-C9 -65°; C7 on C8 equatorial; C12 on C11 equatorial; C15 on C16 axial; C10 on C11 axial; C17 on C16 equatorial", "relative_energy_kcal_per_mol": 0.83}
{"conformer": "5", "shape": "C4-C5-N6-C7 28°; C5-N6-C7-C8 86°; N6-C7-C8-C9 -62°; C7 on C8 equatorial; C12 on C11 equatorial; C15 on C16 axial; C10 on C11 axial; C17 on C16 equatorial", "relative_energy_kcal_per_mol": 1.60}